Conformers (calculated, isolated molecules, atoms numbered as in the SMILES, hydrogens last, ±0.4 kJ/mol):

C=C(/C=C\CCl)C(F)(F)F

conformer: shape | energy above the lowest (kJ/mol)
- 1: C1-C2-C3-C4 45°; C3-C4-C5-Cl6 -102°; C1-C2-C7-F8 122° | 0.00
- 2: C1-C2-C3-C4 -45°; C3-C4-C5-Cl6 -132°; C1-C2-C7-F8 -120° | 4.38
- 3: C1-C2-C3-C4 -175°; C3-C4-C5-Cl6 134°; C1-C2-C7-F8 112° | 11.54

C/C(=C\n1ccnc1)c1cc(N)nc(C=O)c1OC(F)(F)F

- 1: C2-C3-N4-C5 -29°; C1-C2-C9-C10 -130°; C10-C11-N12-H31 -167°; N13-C14-C15-O16 176°; C14-C17-O18-C19 -91° | 0.00
- 2: C2-C3-N4-C5 -31°; C1-C2-C9-C10 125°; C10-C11-N12-H31 -25°; N13-C14-C15-O16 -179°; C14-C17-O18-C19 91° | 0.94
- 3: C2-C3-N4-C5 40°; C1-C2-C9-C10 54°; C10-C11-N12-H31 25°; N13-C14-C15-O16 175°; C14-C17-O18-C19 -92° | 1.63
- 4: C2-C3-N4-C5 15°; C1-C2-C9-C10 -127°; C10-C11-N12-H31 -167°; N13-C14-C15-O16 177°; C14-C17-O18-C19 -90° | 1.67
- 5: C2-C3-N4-C5 -1°; C1-C2-C9-C10 -48°; C10-C11-N12-H31 -164°; N13-C14-C15-O16 -176°; C14-C17-O18-C19 92° | 4.33

C=C[C@H](OC/C=C/C(F)F)C(N)=O

- 1: C1-C2-C3-O4 4°; C2-C3-O4-C5 86°; C3-O4-C5-C6 -168°; O4-C5-C6-C7 6°; C6-C7-C8-F9 -121° | 0.00
- 2: C1-C2-C3-O4 -3°; C2-C3-O4-C5 153°; C3-O4-C5-C6 -81°; O4-C5-C6-C7 -5°; C6-C7-C8-F9 -124° | 1.50
- 3: C1-C2-C3-O4 -4°; C2-C3-O4-C5 159°; C3-O4-C5-C6 173°; O4-C5-C6-C7 -127°; C6-C7-C8-F9 -122° | 2.19
- 4: C1-C2-C3-O4 6°; C2-C3-O4-C5 84°; C3-O4-C5-C6 -176°; O4-C5-C6-C7 128°; C6-C7-C8-F9 -4° | 5.18
- 5: C1-C2-C3-O4 -130°; C2-C3-O4-C5 155°; C3-O4-C5-C6 -81°; O4-C5-C6-C7 -5°; C6-C7-C8-F9 -5° | 6.54

C=C[C@H](OC/C=C\C(F)F)C(N)=O

- 1: C1-C2-C3-O4 3°; C2-C3-O4-C5 87°; C3-O4-C5-C6 -178°; O4-C5-C6-C7 5°; C6-C7-C8-F9 161° | 0.00
- 2: C1-C2-C3-O4 -133°; C2-C3-O4-C5 166°; C3-O4-C5-C6 163°; O4-C5-C6-C7 -6°; C6-C7-C8-F9 -79° | 2.78
- 3: C1-C2-C3-O4 -3°; C2-C3-O4-C5 161°; C3-O4-C5-C6 169°; O4-C5-C6-C7 -114°; C6-C7-C8-F9 124° | 5.65
- 4: C1-C2-C3-O4 6°; C2-C3-O4-C5 80°; C3-O4-C5-C6 71°; O4-C5-C6-C7 -118°; C6-C7-C8-F9 133° | 6.05
- 5: C1-C2-C3-O4 -3°; C2-C3-O4-C5 159°; C3-O4-C5-C6 180°; O4-C5-C6-C7 -153°; C6-C7-C8-F9 -155° | 10.12

CC(C)(C)C1(O[C@]2(Cl)N[C@H]3CCC[C@H](O)[C@H](C(N)=O)[C@H]32)CCCC1

- 1: C1-C2-C5-O6 55°; C2-C5-O6-C7 176°; C5-O6-C7-Cl8 173°; C13-C14-O15-H43 174°; C14-C16-C17-N18 144°; hydrogen bond O15-H···O19 2.13 Å | 0.00
- 2: C1-C2-C5-O6 -179°; C2-C5-O6-C7 144°; C5-O6-C7-Cl8 -77°; C13-C14-O15-H43 159°; C14-C16-C17-N18 56°; hydrogen bond N18-H···O15 2.05 Å | 7.95
- 3: C1-C2-C5-O6 -171°; C2-C5-O6-C7 -152°; C5-O6-C7-Cl8 90°; C13-C14-O15-H43 171°; C14-C16-C17-N18 152°; hydrogen bond O15-H···O19 2.26 Å | 15.51
- 4: C1-C2-C5-O6 -61°; C2-C5-O6-C7 -153°; C5-O6-C7-Cl8 84°; C13-C14-O15-H43 -54°; C14-C16-C17-N18 -50°; hydrogen bond N18-H···O15 2.11 Å | 16.35
- 5: C1-C2-C5-O6 54°; C2-C5-O6-C7 154°; C5-O6-C7-Cl8 70°; C13-C14-O15-H43 58°; C14-C16-C17-N18 -59°; hydrogen bond N18-H···O15 2.17 Å | 17.77

CC(C)(C)C1(O[C@]2(Cl)N[C@@H]3CCC[C@H](O)[C@H](C(N)=O)[C@H]32)CCCC1

- 1: C1-C2-C5-O6 68°; C2-C5-O6-C7 -153°; C5-O6-C7-Cl8 91°; C13-C14-O15-H43 -180°; C14-C16-C17-N18 154°; hydrogen bond O15-H···O19 1.87 Å | 0.00
- 2: C1-C2-C5-O6 172°; C2-C5-O6-C7 152°; C5-O6-C7-Cl8 73°; C13-C14-O15-H43 -75°; C14-C16-C17-N18 -175°; hydrogen bond O15-H···O19 1.88 Å; hydrogen bond N18-H···O6 2.15 Å | 5.31
- 3: C1-C2-C5-O6 -172°; C2-C5-O6-C7 -175°; C5-O6-C7-Cl8 84°; C13-C14-O15-H43 162°; C14-C16-C17-N18 -149°; hydrogen bond O15-H···O19 2.15 Å; hydrogen bond N18-H···O6 1.96 Å | 10.48
- 4: C1-C2-C5-O6 -59°; C2-C5-O6-C7 133°; C5-O6-C7-Cl8 69°; C13-C14-O15-H43 173°; C14-C16-C17-N18 -127°; hydrogen bond O15-H···O19 2.01 Å; hydrogen bond N18-H···O6 1.96 Å | 15.28
- 5: C1-C2-C5-O6 -179°; C2-C5-O6-C7 128°; C5-O6-C7-Cl8 75°; C13-C14-O15-H43 157°; C14-C16-C17-N18 51°; hydrogen bond N18-H···O15 1.96 Å | 25.71